**Geometry, calculated (isolated molecules, Å, at the energy minimum)**

CN[C@]1(Br)CC[C@@H](Cl)CCCN1C, C9H18BrClN2

31
C9H18BrClN2
H 1.700 2.357 -1.334
N -0.558 0.944 -0.350
H -0.611 3.016 -0.403
C 0.155 0.883 -1.621
H -1.031 0.520 1.959
H -0.951 -2.306 0.296
N -1.677 -0.026 1.410
C 2.227 -0.897 -0.115
H 2.140 1.026 -2.385
H 0.085 -0.115 -2.037
H 0.926 -0.983 1.559
C -2.223 -1.159 2.131
H -1.663 2.303 0.826
C 1.616 1.275 -1.461
H -2.664 -0.793 3.055
H 1.931 1.050 0.654
Br -2.913 -0.638 -1.106
C -0.352 -1.496 -0.111
C -1.290 2.193 -0.185
C 1.007 -1.491 0.593
H 3.089 -1.204 0.473
Cl 2.485 -1.723 -1.698
C 2.316 0.622 -0.274
H -0.240 -1.727 -1.165
H -3.012 -1.608 1.532
C -1.156 -0.218 0.105
H 1.260 -2.529 0.813
H -2.139 2.228 -0.875
H -0.340 1.544 -2.336
H -1.488 -1.932 2.381
H 3.373 0.884 -0.330

Rotational constants (GHz): 0.793, 0.338, 0.330

CN[C@]1(Br)CCS[C@]1(CCCc1ccccc1)B(O)OC(C)=O, C16H23BBrNO3S

46
C16H23BBrNO3S
H 1.975 -1.689 2.998
C 0.679 1.149 -1.214
H -3.501 -0.237 -2.358
H 4.392 1.591 0.778
C -0.258 -0.024 -1.476
S 2.329 2.720 0.312
C -3.359 -3.384 -3.610
H 0.738 -2.701 2.261
H -1.798 2.581 1.263
H -0.042 0.084 -3.612
Br 3.178 -0.692 -0.550
C 1.880 0.119 0.881
H 2.226 0.919 2.806
C 1.141 1.306 0.240
N 0.993 -0.860 1.346
H -4.934 -2.208 -2.745
H -1.078 -0.031 -0.753
H -1.076 2.605 5.504
H 2.316 -2.517 1.466
H -1.427 0.965 -2.982
C -2.017 -3.409 -3.974
C -3.891 -2.238 -3.027
O -1.862 2.772 3.086
H -1.597 -4.294 -4.432
H 3.850 2.551 2.171
C 1.546 -2.006 2.050
C -1.213 -2.296 -3.753
C -0.784 2.336 3.417
H 0.348 -1.146 0.624
H 0.288 -0.967 -1.383
O -1.194 2.238 0.585
O 0.135 1.866 2.553
H 3.554 -0.114 2.241
C -0.303 2.253 4.831
C -1.735 -1.142 -3.170
H -3.986 -4.246 -3.785
H 1.559 1.065 -1.852
C 3.533 1.872 1.383
B -0.055 1.815 1.158
C 2.834 0.645 1.944
H 0.165 2.072 -1.490
C -3.083 -1.128 -2.809
H 0.594 2.860 4.937
C -0.854 0.041 -2.883
H -0.170 -2.320 -4.040
H -0.035 1.224 5.061

Rotational constants (GHz): 0.248, 0.132, 0.103

CN[C@]1(Br)CCS[C@@]1(CCCc1ccccc1)B(O)OC(C)=O, C16H23BBrNO3S

46
C16H23BBrNO3S
H 0.883 -1.316 -1.109
Br -2.659 1.151 -2.536
H -5.422 -0.781 0.746
H 1.118 1.818 2.361
O -3.986 -2.960 -0.901
S -1.257 1.246 0.584
N 0.014 0.053 -2.960
H -0.705 1.127 -4.632
H 1.389 -2.309 0.875
C -5.058 -1.795 0.901
C -0.055 2.131 -1.657
O -1.640 -2.089 -1.768
H 0.779 -1.642 3.115
H -0.059 -0.209 2.542
H -5.859 -2.513 0.777
C -0.598 0.749 -1.949
H -1.686 3.205 -0.731
H 3.308 -1.848 2.447
H -0.143 3.338 0.142
H 1.009 2.001 -1.439
C 3.260 2.008 2.422
H -2.389 -2.707 -1.801
C -0.754 -0.028 -0.629
O -2.948 -1.197 0.051
C 0.596 -0.693 -0.263
H -4.652 -1.844 1.910
C 2.064 1.295 2.393
H -0.156 2.796 -2.512
B -1.859 -1.153 -0.821
H -0.350 -0.886 -3.046
H 1.367 0.073 -0.160
C 0.581 -1.582 0.986
H -0.343 -2.168 1.021
C -0.782 2.677 -0.440
H 0.620 -0.017 -4.939
H 5.404 1.885 2.476
C 0.226 0.712 -4.237
C -3.969 -2.071 -0.082
C 4.474 1.333 2.453
C 2.063 -0.099 2.398
C 0.774 -0.876 2.336
C 3.290 -0.765 2.434
H 3.241 3.089 2.422
H 5.426 -0.591 2.493
C 4.486 -0.058 2.460
H 0.957 1.510 -4.132

Rotational constants (GHz): 0.301, 0.136, 0.114

CN[C@]1(Br)CCc2cccc(CSc3cn[nH]c3)c2C1, C15H18BrN3S

38
C15H18BrN3S
H 2.415 -0.044 -1.495
H -3.049 -0.590 -3.198
C 1.908 -1.823 1.690
H 3.416 0.207 -0.065
C -2.280 1.819 -0.145
C -0.274 0.094 -1.532
H -1.558 -2.597 -2.718
H -1.832 -2.107 -4.405
C -1.761 -0.041 -1.780
H 2.511 -2.115 4.780
H -0.261 -1.318 1.957
H -0.344 -1.643 -3.592
C 2.425 -0.085 -0.405
N 0.857 -1.655 3.693
C -0.852 1.717 0.330
H 0.179 -0.894 -1.468
S 2.184 -1.865 -0.032
N -2.051 -0.557 -3.048
H -1.207 3.078 1.945
H 3.870 -2.341 2.641
H 2.747 1.464 1.725
H 0.140 0.589 -2.419
C 2.827 -2.083 2.688
C 1.740 1.543 1.336
N 2.159 -1.971 3.853
Br -2.438 -1.356 -0.305
C 0.699 -1.565 2.380
C 1.389 0.808 0.209
H -2.096 1.958 -2.288
C -0.474 2.445 1.461
C -1.411 -1.799 -3.452
H -2.918 1.284 0.559
C 0.080 0.889 -0.299
C -2.493 1.263 -1.542
C 0.812 2.364 1.966
H -2.591 2.865 -0.124
H 1.091 2.929 2.843
H -3.556 1.131 -1.745

Rotational constants (GHz): 0.387, 0.202, 0.184

CN[C@]1(Br)CNC[C@@]2(S(N)(=O)=O)CCCN[C@@H]2C1, C10H21BrN4O2S

39
C10H21BrN4O2S
H 2.568 1.200 1.107
H -2.161 0.702 -3.426
S 1.094 -2.110 0.422
C 1.826 0.122 2.795
O 0.576 -2.589 -0.834
C -1.199 0.077 -0.325
H -0.363 -1.539 1.999
O 2.352 -2.618 0.864
H 2.340 0.958 -1.029
N -0.444 0.380 1.971
C 2.326 0.163 1.359
H -3.453 -0.923 -1.360
N 0.999 -0.023 -2.234
H 0.549 1.959 -1.887
H 0.572 -0.925 -2.392
Br -1.958 2.762 -1.101
C -3.496 -0.114 -2.086
H 3.231 -0.429 1.237
C 1.868 -0.026 -1.081
C 1.277 -0.292 0.333
C -1.273 0.825 -1.645
C -0.028 0.494 0.566
H 0.223 1.542 0.342
H 0.127 0.870 3.909
H -0.128 1.321 -3.369
H -2.130 0.235 0.218
H 2.669 -0.748 -1.249
H 2.582 0.540 3.459
N -0.054 -2.414 1.558
C 0.543 0.927 2.904
H -0.829 -2.887 1.111
H -1.139 -0.984 -0.570
H -4.005 0.743 -1.636
H 1.651 -0.908 3.111
H -4.068 -0.463 -2.940
H 0.757 1.982 2.683
H -1.320 0.878 2.074
N -2.158 0.230 -2.535
C 0.075 1.082 -2.322

Rotational constants (GHz): 0.517, 0.225, 0.197

CN[C@@]1(Br)SC[C@H](C(=O)OC)CS1, C7H12BrNO2S2

25
C7H12BrNO2S2
H -1.239 -1.144 4.298
N 0.466 -1.543 3.100
S 1.700 -0.395 1.145
H 0.709 1.571 0.217
H 1.996 0.870 -0.780
C -0.231 0.805 -2.296
H 1.232 -1.141 3.622
S -1.092 -1.536 0.983
H 0.488 -0.988 -1.436
C -1.240 -0.322 -0.337
Br -0.630 1.106 2.650
C 0.061 -0.049 -1.076
H 0.010 1.328 -4.856
C -0.622 -1.982 3.965
H -1.249 -2.698 3.440
C 1.104 0.644 -0.198
H -1.978 -0.748 -1.014
C 0.160 -0.746 2.001
H 0.271 2.807 -3.916
O 0.887 1.050 -2.994
H 1.670 1.946 -4.621
O -1.319 1.208 -2.618
H -0.184 -2.479 4.826
C 0.688 1.838 -4.176
H -1.656 0.599 0.071

Rotational constants (GHz): 0.896, 0.271, 0.262